Reaction energies (calculated, isolated molecules, 298.15 K, ±0.04 eV)

reaction	reaction enthalpy (eV)	Gibbs energy of reaction (eV)
Cn1cc(Cl)c(C(N)=O)n1 + Cl = Cn1ccc(C(N)=O)n1 + ClCl	1.008	0.982
NC(=O)c1c(-c2ccccc2)cncc1[N+](=O)[O-] + O = NC(=O)c1ccncc1-c1ccccc1 + O[N+](=O)[O-]	1.050	0.984
C=CC(C=O)SC1CC=CCC1c1ccc([N+](=O)[O-])cc1 = C=CC(C=O)SC=Cc1ccc([N+](=O)[O-])cc1 + C=CC=C	1.632	0.969
CO + O=C(O)C1CN(C(=O)O)CCO1 = COC(=O)C1CN(C(=O)O)CCO1 + O	-0.175	-0.107